# Calculated electron affinities of radicals (gas phase, 298.15 K, from a machine-learned potential, ±2 kJ/mol)

{"radical": "[O]c1coc([N+](=O)[O-])n1", "anion": "O=[N+]([O-])c1nc([O-])co1", "electron_affinity_kj_per_mol": 297.7}
{"radical": "[O]Cc1coc(Cl)n1", "anion": "[O-]Cc1coc(Cl)n1", "electron_affinity_kj_per_mol": 229.0}